Computed geometry (isolated molecules, Å, at the energy minimum)

**CC(C)(C)COC(=O)[C@H](O)C(=O)O, C8H14O5**

27
CC(C)(C)COC(=O)[C@H](O)C(=O)O
H 1.55 -2.30 -2.07
C 1.60 -1.21 1.22
O -1.25 3.72 0.95
O -3.19 2.35 -0.04
H -2.06 3.80 0.41
C -2.28 1.56 0.68
H 2.93 -2.19 -0.98
H -3.09 2.07 -0.97
C -1.15 2.43 1.27
H 1.60 -3.28 -0.61
O -0.26 1.98 1.94
H 1.12 -0.42 1.78
H 1.36 -2.17 1.68
C 1.85 -2.31 -1.02
C 1.52 0.17 -0.86
O -1.06 -0.44 0.42
C -0.33 -1.43 -0.35
H -0.60 -2.38 0.10
H 2.68 -1.07 1.28
O -1.84 0.59 -1.44
H 1.18 0.23 -1.90
C -1.69 0.51 -0.24
H -0.68 -1.40 -1.38
H -2.77 1.07 1.52
C 1.17 -1.18 -0.25
H 2.60 0.30 -0.85
H 1.08 0.99 -0.30

Rotational constants (GHz): 1.422, 0.491, 0.426

**CC(C)(C)COC(=O)[C@H](O)C=O, C8H14O4**

26
CC(C)(C)COC(=O)[C@H](O)C=O
C -1.25 1.25 -1.57
H -0.80 -1.18 -2.76
C 0.96 0.93 -2.69
O 0.15 -0.36 4.31
H -1.92 0.90 -0.79
H -0.02 -2.65 3.32
H -1.03 2.30 -1.40
H -1.39 0.02 2.99
H 1.20 1.99 -2.56
C -0.28 -1.05 -1.81
C 0.50 0.10 1.99
C -0.66 -1.97 2.73
H 0.63 -1.65 -1.84
C 0.04 0.43 -1.59
H 1.02 1.65 -0.09
H -1.76 1.16 -2.53
H 0.47 0.82 -3.66
C 0.79 0.60 -0.28
H 1.03 0.01 4.17
O -1.47 -2.36 1.94
H -0.92 -1.44 -1.02
C -0.43 -0.49 3.05
H 1.71 0.03 -0.27
H 1.89 0.37 -2.72
O -0.05 0.12 0.79
O 1.61 0.48 2.27

Rotational constants (GHz): 1.632, 0.511, 0.438

**CC(C)[C@H](O)C(=O)OCBr, C6H11BrO3**

21
CC(C)[C@H](O)C(=O)OCBr
C 1.72 0.43 -1.90
O -1.17 0.64 -1.73
H -1.91 0.97 -1.20
O -0.71 -1.52 1.08
C 0.95 0.22 -0.60
C -1.32 -1.75 2.32
C -1.25 -0.52 0.34
Br -0.59 -0.57 3.68
H -2.38 -1.56 2.29
H -1.06 -2.76 2.62
H 1.25 1.20 -2.50
O -2.23 0.10 0.66
H 0.42 1.34 1.19
H 0.40 2.28 -0.31
H 1.76 -0.49 -2.49
H -0.39 -1.23 -1.46
H 2.74 0.73 -1.69
H 1.43 -0.58 -0.03
H 1.93 1.83 0.43
C 0.92 1.49 0.23
C -0.47 -0.28 -0.93

Rotational constants (GHz): 1.748, 0.467, 0.421

**CC(C)[C@H](O)C(=O)OCC(F)(F)F, C7H11F3O3**

24
CC(C)[C@H](O)C(=O)OCC(F)(F)F
H 1.70 0.06 2.24
H -0.64 2.65 -0.24
C 1.42 0.47 0.15
O -0.90 -0.81 -1.08
C -2.08 -2.43 0.22
O 0.27 2.51 -0.51
C 0.97 0.53 1.60
C -0.95 0.48 -0.69
H 3.52 0.65 0.60
H 0.85 1.57 1.91
O -1.95 1.05 -0.33
F -1.07 -3.30 0.17
H 0.75 1.02 -1.82
H 1.49 -0.57 -0.17
C -2.12 -1.54 -1.00
H -2.97 -0.87 -0.92
F -3.22 -3.12 0.30
C 2.78 1.13 -0.03
H 3.12 1.06 -1.07
F -1.95 -1.73 1.35
C 0.41 1.14 -0.79
H -2.19 -2.16 -1.88
H 0.02 0.02 1.75
H 2.73 2.18 0.24

Rotational constants (GHz): 1.460, 0.443, 0.399